**Conformers of CC(C)(C)/C=C/OC[C@H]1CO1, computed (gas phase, atoms numbered as in the SMILES, hydrogens last, machine-learned potential, ±0.004 eV)**

conformer: shape, relative energy (eV)
1: C1-C2-C5-C6 0°; C5-C6-O7-C8 1°; C6-O7-C8-C9 178°; O7-C8-C9-C10 95°, 0.000
2: C1-C2-C5-C6 0°; C5-C6-O7-C8 -1°; C6-O7-C8-C9 73°; O7-C8-C9-C10 -176°, 0.021
3: C1-C2-C5-C6 121°; C5-C6-O7-C8 -165°; C6-O7-C8-C9 70°; O7-C8-C9-C10 -155°, 0.044
4: C1-C2-C5-C6 0°; C5-C6-O7-C8 173°; C6-O7-C8-C9 -79°; O7-C8-C9-C10 -13°, 0.046